**Computed isomers of C11H15NO3S (gas phase, 298.15 K, machine-learned potential, ±0.7 kcal/mol)**

isomer: relative enthalpy (kcal/mol)
CN(/C=C\Oc1ccccc1)CS(C)(=O)=O: 47.7
CN(C[S@](C)=O)C(=O)COc1ccccc1: 34.8
CN(CS(C)(=O)=O)C(=O)Cc1ccccc1: 9.9
CN(Cc1ccccc1)C(=O)CS(C)(=O)=O: 9.9
CS(=O)(=O)CC(=O)NCCc1ccccc1: 1.4
Cc1ccc(CC(=O)NCS(C)(=O)=O)cc1: 0.0